Conformers (computed, gas phase, atoms numbered as in the SMILES, hydrogens last, machine-learned potential, ±0.1 kcal/mol)

**OCO/N=C/[C@H]1CC[C@H]2CC[C@H]([C@@H](O)c3cccnc3)C[C@@H]21**

conformer,shape,relative energy (kcal/mol)
1,H23-O1-C2-O3 -68°; O1-C2-O3-N4 68°; C2-O3-N4-C5 174°; N4-C5-C6-C7 -126°; C11-C12-C13-O14 57°; C8 on C9 equatorial; C13 on C12 equatorial; C6 on C22 equatorial,0.00
2,H23-O1-C2-O3 -70°; O1-C2-O3-N4 71°; C2-O3-N4-C5 -176°; N4-C5-C6-C7 124°; C11-C12-C13-O14 172°; C8 on C9 equatorial; C13 on C12 equatorial; C6 on C22 equatorial,0.52
3,H23-O1-C2-O3 69°; O1-C2-O3-N4 -70°; C2-O3-N4-C5 177°; N4-C5-C6-C7 1°; C11-C12-C13-O14 59°; C8 on C9 equatorial; C13 on C12 equatorial; C6 on C22 equatorial,0.71
4,H23-O1-C2-O3 62°; O1-C2-O3-N4 76°; C2-O3-N4-C5 -177°; N4-C5-C6-C7 -122°; C11-C12-C13-O14 58°; C8 on C9 equatorial; C13 on C12 equatorial; C6 on C22 equatorial,1.16
5,H23-O1-C2-O3 69°; O1-C2-O3-N4 -73°; C2-O3-N4-C5 175°; N4-C5-C6-C7 -120°; C11-C12-C13-O14 170°; C8 on C9 equatorial; C13 on C12 equatorial; C6 on C22 equatorial,1.51

**OCO/N=C/[C@H]1CC[C@H]2CC[C@@H]([C@@H](O)c3cccnc3)C[C@@H]21**

conformer,shape,relative energy (kcal/mol)
1,H23-O1-C2-O3 92°; O1-C2-O3-N4 -74°; C2-O3-N4-C5 -174°; N4-C5-C6-C7 -87°; C11-C12-C13-O14 -57°; C8 on C9 equatorial; C13 on C12 axial; C6 on C22 equatorial; hydrogen bond O1-H···N19 1.84 Å,0.00
2,H23-O1-C2-O3 -69°; O1-C2-O3-N4 72°; C2-O3-N4-C5 -175°; N4-C5-C6-C7 124°; C11-C12-C13-O14 -179°; C8 on C9 equatorial; C13 on C12 axial; C6 on C22 equatorial,2.59
3,H23-O1-C2-O3 -61°; O1-C2-O3-N4 72°; C2-O3-N4-C5 176°; N4-C5-C6-C7 -120°; C11-C12-C13-O14 62°; C8 on C9 equatorial; C13 on C12 axial; C6 on C22 equatorial,3.37
4,H23-O1-C2-O3 -65°; O1-C2-O3-N4 -77°; C2-O3-N4-C5 170°; N4-C5-C6-C7 130°; C11-C12-C13-O14 -177°; C8 on C9 equatorial; C13 on C12 axial; C6 on C22 equatorial,5.11
5,H23-O1-C2-O3 69°; O1-C2-O3-N4 -71°; C2-O3-N4-C5 175°; N4-C5-C6-C7 123°; C11-C12-C13-O14 178°,6.40

**OCO/N=C\[C@H]1CC[C@H]2CC[C@@H]([C@H](O)c3cccnc3)C[C@H]21**

conformer,shape,relative energy (kcal/mol)
1,H23-O1-C2-O3 -68°; O1-C2-O3-N4 70°; C2-O3-N4-C5 -178°; N4-C5-C6-C7 176°; C11-C12-C13-O14 -58°; C8 on C9 axial; C13 on C12 equatorial; C6 on C22 equatorial,0.00
2,H23-O1-C2-O3 -69°; O1-C2-O3-N4 71°; C2-O3-N4-C5 -175°; N4-C5-C6-C7 164°; C11-C12-C13-O14 -170°; C8 on C9 axial; C13 on C12 equatorial; C6 on C22 equatorial,0.08
3,H23-O1-C2-O3 71°; O1-C2-O3-N4 -72°; C2-O3-N4-C5 171°; N4-C5-C6-C7 174°; C11-C12-C13-O14 -174°; C8 on C9 axial; C13 on C12 equatorial; C6 on C22 equatorial,0.48
4,H23-O1-C2-O3 78°; O1-C2-O3-N4 -71°; C2-O3-N4-C5 163°; N4-C5-C6-C7 163°; C11-C12-C13-O14 66°; hydrogen bond O14-H···O1 2.15 Å,0.74